Conformers, calculated (isolated molecules, atoms numbered as in the SMILES, hydrogens last, machine-learned potential, ±0.4 kJ/mol)

**C[C@@H]1[C@@H](N)C[C@H]2[C@H](O)NCO[C@@]12CO**

| conformer | shape | energy above the lowest (kJ/mol) |
| --- | --- | --- |
| 1 | C2-C3-N4-H20 67°; C6-C7-O8-H26 -171°; O11-C12-C13-O14 49°; C12-C13-O14-H32 -35°; C5 on C6 axial; O8 on C7 axial; C13 on C12 axial; C2 on C12 equatorial; hydrogen bond O14-H···O11 2.17 Å | 0.00 |
| 2 | C2-C3-N4-H20 -173°; C6-C7-O8-H26 -178°; O11-C12-C13-O14 51°; C12-C13-O14-H32 -46°; C5 on C6 equatorial; O8 on C7 equatorial; C13 on C12 equatorial; C2 on C12 axial; hydrogen bond O14-H···O11 2.17 Å | 3.93 |
| 3 | C2-C3-N4-H20 54°; C6-C7-O8-H26 -170°; O11-C12-C13-O14 -160°; C12-C13-O14-H32 78°; C5 on C6 axial; O8 on C7 axial; C13 on C12 axial; C2 on C12 equatorial; hydrogen bond O14-H···O8 2.27 Å | 4.20 |
| 4 | C2-C3-N4-H20 -176°; C6-C7-O8-H26 -42°; O11-C12-C13-O14 -70°; C12-C13-O14-H32 -180°; C5 on C6 axial; O8 on C7 axial; C13 on C12 axial; C2 on C12 equatorial; hydrogen bond O8-H···O14 1.87 Å | 13.84 |
| 5 | C2-C3-N4-H20 54°; C6-C7-O8-H26 -174°; O11-C12-C13-O14 45°; C12-C13-O14-H32 -29°; hydrogen bond O14-H···O11 2.14 Å | 14.44 |

**C[C@@H]1[C@@H](N)C[C@H]2[C@H](O)NCO[C@]12CO**

| conformer | shape | energy above the lowest (kJ/mol) |
| --- | --- | --- |
| 1 | C2-C3-N4-H20 175°; C6-C7-O8-H26 -176°; O11-C12-C13-O14 173°; C12-C13-O14-H32 52°; C5 on C6 equatorial; O8 on C7 equatorial; C13 on C12 axial; C2 on C12 equatorial; hydrogen bond O14-H···N4 1.89 Å | 0.00 |
| 2 | C2-C3-N4-H20 57°; C6-C7-O8-H26 -176°; O11-C12-C13-O14 -51°; C12-C13-O14-H32 36°; C5 on C6 equatorial; O8 on C7 equatorial; C13 on C12 axial; C2 on C12 equatorial; hydrogen bond O14-H···O11 2.15 Å | 5.30 |
| 3 | C2-C3-N4-H20 56°; C6-C7-O8-H26 -163°; O11-C12-C13-O14 -52°; C12-C13-O14-H32 44°; hydrogen bond O14-H···O11 2.15 Å | 8.96 |
| 4 | C2-C3-N4-H20 -179°; C6-C7-O8-H26 -163°; O11-C12-C13-O14 -51°; C12-C13-O14-H32 44°; hydrogen bond O14-H···O11 2.14 Å | 10.02 |
| 5 | C2-C3-N4-H20 180°; C6-C7-O8-H26 -66°; O11-C12-C13-O14 -49°; C12-C13-O14-H32 36°; C5 on C6 equatorial; O8 on C7 equatorial; C13 on C12 axial; C2 on C12 equatorial; hydrogen bond O14-H···O11 2.15 Å | 15.67 |

**C[C@@H]1[C@H](N)C[C@@H]2[C@@H](O)NCO[C@@]12CO**

| conformer | shape | energy above the lowest (kJ/mol) |
| --- | --- | --- |
| 1 | C2-C3-N4-H20 69°; C6-C7-O8-H26 175°; O11-C12-C13-O14 -174°; C12-C13-O14-H32 -50°; C5 on C6 equatorial; O8 on C7 equatorial; C13 on C12 axial; C2 on C12 equatorial; hydrogen bond O14-H···N4 1.85 Å | 0.00 |
| 2 | C2-C3-N4-H20 -174°; C6-C7-O8-H26 -59°; O11-C12-C13-O14 -174°; C12-C13-O14-H32 -51°; C5 on C6 equatorial; O8 on C7 equatorial; C13 on C12 axial; C2 on C12 equatorial; hydrogen bond O14-H···N4 1.87 Å | 12.54 |
| 3 | C2-C3-N4-H20 70°; C6-C7-O8-H26 176°; O11-C12-C13-O14 -77°; C12-C13-O14-H32 -177°; C5 on C6 equatorial; O8 on C7 equatorial; C13 on C12 axial; C2 on C12 equatorial | 15.30 |
| 4 | C2-C3-N4-H20 69°; C6-C7-O8-H26 -160°; O11-C12-C13-O14 -173°; C12-C13-O14-H32 -51°; hydrogen bond O14-H···N4 1.88 Å | 17.67 |
| 5 | C2-C3-N4-H20 -174°; C6-C7-O8-H26 -81°; O11-C12-C13-O14 -173°; C12-C13-O14-H32 -52°; hydrogen bond O14-H···N4 1.89 Å | 19.46 |

**C=CC[C@@H]1C=C(c2ccc(C#N)cc2)C1**

| conformer | shape | energy above the lowest (kJ/mol) |
| --- | --- | --- |
| 1 | C1-C2-C3-C4 -116°; C2-C3-C4-C5 172°; C5-C6-C7-C8 0° | 0.00 |
| 2 | C1-C2-C3-C4 118°; C2-C3-C4-C5 170°; C5-C6-C7-C8 0° | 1.42 |
| 3 | C1-C2-C3-C4 116°; C2-C3-C4-C5 47°; C5-C6-C7-C8 1° | 1.87 |
| 4 | C1-C2-C3-C4 -6°; C2-C3-C4-C5 51°; C5-C6-C7-C8 -178° | 13.55 |